## Bonds broken and formed, computed (isolated molecules, 298.15 K, bond dissociation enthalpies in kcal/mol, ±0.5 kcal/mol)

CC#CC=CC=CO + Br (hydrogen bromide) -> OC=CBr + C=CC#CC: ΔH 11.8 kcal/mol
  broken: C-C in CC#CC=CC=CO 121.1, Br-H in Br (hydrogen bromide) 87.2
  formed: C-Br in OC=CBr 83.6, C-H in C=CC#CC 112.9